Geometry of O=S(=O)(CCl)NCC1CC1, C5H10ClNO2S (calculated, gas phase, Å, at the energy minimum)

20
O=S(=O)(CCl)NCC1CC1 C5H10ClNO2S
H -0.1596 -0.7876 0.6778
H 2.2057 1.1557 0.5259
C 1.7056 0.2003 0.4511
H 3.0813 -0.4660 -1.1700
Cl -2.2707 -1.1644 -1.8281
C 2.2398 -0.7697 -0.5679
O -2.3064 1.8054 1.0016
H -0.0999 0.8246 -1.3118
H -2.5746 -0.8146 0.4846
O -2.3275 2.0798 -1.4791
H 1.5243 -1.4071 -1.0689
H -0.0224 0.6977 1.6338
H 1.9112 -1.8065 1.3682
H 3.4641 -0.8614 1.2873
C 2.4687 -1.0093 0.8991
N -0.4021 1.0466 -0.3718
C -2.8024 -0.2508 -0.4145
H -3.8683 -0.0555 -0.4859
C 0.2252 0.2395 0.6786
S -1.9920 1.3432 -0.3100

Rotational constants (GHz): 1.408, 0.638, 0.507